## Conformers (calculated, gas phase, atoms numbered as in the SMILES, hydrogens last, ±0.4 kJ/mol)

### COC(=O)[C@@H]1C[C@H]([Si](C)(C)C)N(C)[C@H]2CCCN[C@@H]2S1

conformer: shape, energy above the lowest (kJ/mol)
1: C1-O2-C3-O4 3°; O2-C3-C5-C6 -139°; C6-C7-Si8-C9 -51°; N12 on C14 equatorial; S20 on C19 equatorial, 0.00
2: C1-O2-C3-O4 -1°; O2-C3-C5-C6 75°; C6-C7-Si8-C9 -57°; N12 on C14 equatorial; S20 on C19 equatorial, 0.35
3: C1-O2-C3-O4 -1°; O2-C3-C5-C6 62°; C6-C7-Si8-C9 169°; N12 on C14 equatorial; S20 on C19 equatorial, 4.34
4: C1-O2-C3-O4 -2°; O2-C3-C5-C6 62°; C6-C7-Si8-C9 -58°; N12 on C14 equatorial; S20 on C19 equatorial, 8.43
5: C1-O2-C3-O4 8°; O2-C3-C5-C6 -162°; C6-C7-Si8-C9 61°, 10.87

### COC(=O)[C@@H]1C[C@@]1([C@@H](C(=O)O)c1snc(C#N)c1CN)C(C)(C)C

1: C1-O2-C3-O4 2°; O2-C3-C5-C6 -171°; C6-C7-C8-C9 101°; C7-C8-C9-O10 106°; C8-C9-O11-H32 -180°, 0.00
2: C1-O2-C3-O4 5°; O2-C3-C5-C6 -157°; C6-C7-C8-C9 -123°; C7-C8-C9-O10 13°; C8-C9-O11-H32 178°; hydrogen bond N20-H···O4 2.16 Å, 6.10
3: C1-O2-C3-O4 3°; O2-C3-C5-C6 -166°; C6-C7-C8-C9 101°; C7-C8-C9-O10 51°; C8-C9-O11-H32 -6°; hydrogen bond O11-H···N20 1.77 Å; hydrogen bond N20-H···O4 2.14 Å, 7.01
4: C1-O2-C3-O4 0°; O2-C3-C5-C6 -145°; C6-C7-C8-C9 -113°; C7-C8-C9-O10 161°; C8-C9-O11-H32 -175°, 10.44
5: C1-O2-C3-O4 0°; O2-C3-C5-C6 -43°; C6-C7-C8-C9 -150°; C7-C8-C9-O10 -134°; C8-C9-O11-H32 3°; hydrogen bond O11-H···O4 1.72 Å, 16.44

### COC(=O)[C@@H]1C[C@]1([C@H](C(=O)O)c1snc(C#N)c1CN)C(C)(C)C

1: C1-O2-C3-O4 -2°; O2-C3-C5-C6 -28°; C6-C7-C8-C9 127°; C7-C8-C9-O10 -63°; C8-C9-O11-H32 178°, 0.00
2: C1-O2-C3-O4 0°; O2-C3-C5-C6 -175°; C6-C7-C8-C9 137°; C7-C8-C9-O10 -72°; C8-C9-O11-H32 179°, 0.90
3: C1-O2-C3-O4 0°; O2-C3-C5-C6 158°; C6-C7-C8-C9 52°; C7-C8-C9-O10 -35°; C8-C9-O11-H32 11°; hydrogen bond O11-H···N20 1.80 Å, 1.34
4: C1-O2-C3-O4 -2°; O2-C3-C5-C6 -26°; C6-C7-C8-C9 60°; C7-C8-C9-O10 -81°; C8-C9-O11-H32 -178°, 3.24
5: C1-O2-C3-O4 0°; O2-C3-C5-C6 161°; C6-C7-C8-C9 59°; C7-C8-C9-O10 -81°; C8-C9-O11-H32 -178°, 3.59

### COC(=O)[C@@H]1C[C@@]1(C)CN

1: C1-O2-C3-O4 0°; O2-C3-C5-C6 -162°; C6-C7-C9-N10 149°; C7-C9-N10-H22 -54°, 0.00
2: C1-O2-C3-O4 0°; O2-C3-C5-C6 -164°; C6-C7-C9-N10 149°; C7-C9-N10-H22 177°, 0.79
3: C1-O2-C3-O4 0°; O2-C3-C5-C6 -164°; C6-C7-C9-N10 27°; C7-C9-N10-H22 160°, 1.89
4: C1-O2-C3-O4 0°; O2-C3-C5-C6 -163°; C6-C7-C9-N10 38°; C7-C9-N10-H22 -156°, 2.69
5: C1-O2-C3-O4 -2°; O2-C3-C5-C6 10°; C6-C7-C9-N10 150°; C7-C9-N10-H22 177°, 7.18

### COC(=O)[C@@H]1C[C@@]1(C)SB(O)O

1: C1-O2-C3-O4 -1°; O2-C3-C5-C6 169°; C6-C7-S9-B10 136°; C7-S9-B10-O11 -11°; S9-B10-O11-H22 -7°, 0.00
2: C1-O2-C3-O4 -1°; O2-C3-C5-C6 -25°; C6-C7-S9-B10 135°; C7-S9-B10-O11 172°; S9-B10-O11-H22 -4°; hydrogen bond O12-H···O4 2.02 Å, 2.97
3: C1-O2-C3-O4 -2°; O2-C3-C5-C6 10°; C6-C7-S9-B10 -70°; C7-S9-B10-O11 6°; S9-B10-O11-H22 3°, 9.68

### COC(=O)[C@@H]1C[C@]1(C)SB(O)O

1: C1-O2-C3-O4 -4°; O2-C3-C5-C6 -22°; C6-C7-S9-B10 -151°; C7-S9-B10-O11 28°; S9-B10-O11-H22 23°; hydrogen bond O11-H···O4 1.89 Å, 0.00
2: C1-O2-C3-O4 2°; O2-C3-C5-C6 167°; C6-C7-S9-B10 -150°; C7-S9-B10-O11 -156°; S9-B10-O11-H22 9°, 6.31
3: C1-O2-C3-O4 -6°; O2-C3-C5-C6 -5°; C6-C7-S9-B10 -141°; C7-S9-B10-O11 -10°; S9-B10-O11-H22 165°, 24.32
4: C1-O2-C3-O4 -5°; O2-C3-C5-C6 1°; C6-C7-S9-B10 69°; C7-S9-B10-O11 0°; S9-B10-O11-H22 -179°, 28.44